## Proton affinities of C#CCC(=O)N(C)CF, computed (gas phase, 298.15 K, ±0.5 kcal/mol)

ion formed	atom	proton affinity (kcal/mol)
C#CCC(=[OH+])N(C)CF	O	210.1